## Geometry (computed, gas phase, Å, at the energy minimum)

### CS(=O)(=O)[C@@H](OC(F)(F)F)c1ccccc1, C9H9F3O3S

25
CS(=O)(=O)[C@@H](OC(F)(F)F)c1ccccc1
C 1.626 -0.615 -1.974
S 0.082 0.190 -2.245
O -0.611 -0.485 -3.298
O 0.291 1.606 -2.302
C -0.835 -0.124 -0.703
O -1.024 -1.531 -0.635
C -2.305 -1.942 -0.521
F -3.057 -1.559 -1.547
F -2.298 -3.258 -0.461
F -2.880 -1.464 0.585
C -0.134 0.408 0.514
C 0.499 -0.451 1.408
C 1.164 0.066 2.515
C 1.200 1.439 2.730
C 0.566 2.297 1.837
C -0.101 1.786 0.732
H 2.134 -0.144 -1.138
H 1.441 -1.670 -1.794
H 2.186 -0.478 -2.896
H -1.778 0.396 -0.884
H 0.462 -1.518 1.246
H 1.649 -0.605 3.209
H 1.717 1.838 3.591
H 0.588 3.364 2.001
H -0.583 2.452 0.031

Rotational constants (GHz): 0.618, 0.416, 0.299

### C=C[C@@H](O/C=C\C(=O)O)[S@@](C)=O, C7H10O4S

22
C=C[C@@H](O/C=C\C(=O)O)[S@@](C)=O
C 2.633 -0.739 0.358
C 1.864 -0.454 1.406
C 0.598 0.316 1.315
O 0.322 0.691 -0.012
C -0.513 1.732 -0.176
C -1.209 1.936 -1.301
C -1.252 0.985 -2.417
O -0.819 -0.142 -2.428
O -1.886 1.523 -3.483
S -0.848 -0.679 1.930
C -0.719 -1.994 0.723
O -0.440 -1.216 3.250
H 3.539 -1.313 0.485
H 2.375 -0.406 -0.637
H 2.106 -0.800 2.402
H 0.611 1.184 1.982
H -0.562 2.435 0.650
H -1.787 2.842 -1.389
H -1.892 0.836 -4.160
H 0.220 -2.521 0.874
H -0.777 -1.564 -0.277
H -1.563 -2.654 0.906

Rotational constants (GHz): 1.390, 0.467, 0.433

### CS[C@@H](O)[C@@H](N)c1c(C(N)=O)ccc(Br)c1C(F)(F)F, C11H12BrF3N2O2S

32
CS[C@@H](O)[C@@H](N)c1c(C(N)=O)ccc(Br)c1C(F)(F)F
C -2.700 -1.859 3.083
S -1.369 -2.287 1.949
C -1.257 -0.690 1.075
O -0.878 0.363 1.908
C -0.290 -0.917 -0.111
N -0.799 -1.754 -1.190
C 0.360 0.373 -0.636
C 1.668 0.634 -0.194
C 2.306 -0.164 0.906
N 3.503 -0.709 0.594
O 1.816 -0.277 2.021
C 2.430 1.669 -0.725
C 1.922 2.460 -1.737
C 0.629 2.234 -2.179
Br 0.090 3.311 -3.637
C -0.182 1.237 -1.612
C -1.620 1.168 -2.084
F -1.723 0.682 -3.322
F -2.187 2.377 -2.073
F -2.396 0.412 -1.301
H -2.803 -2.683 3.784
H -2.440 -0.953 3.623
H -3.637 -1.723 2.548
H -2.254 -0.450 0.715
H 0.045 0.211 2.171
H 0.544 -1.482 0.306
H -0.745 -2.722 -0.907
H -1.771 -1.564 -1.382
H 3.968 -1.263 1.291
H 3.831 -0.727 -0.353
H 3.428 1.849 -0.349
H 2.512 3.244 -2.185

Rotational constants (GHz): 0.412, 0.170, 0.134

### O=C(O)Cc1ccc(CCO)cc1, C10H12O3

25
O=C(O)Cc1ccc(CCO)cc1
O -2.740 -3.011 1.732
C -2.735 -2.529 0.630
O -2.655 -3.271 -0.493
C -2.771 -1.054 0.323
C -1.363 -0.530 0.168
C -0.812 -0.324 -1.092
C 0.495 0.135 -1.227
C 1.281 0.397 -0.105
C 2.664 0.968 -0.246
C 2.647 2.492 -0.166
O 1.889 3.079 -1.207
C 0.723 0.182 1.157
C -0.580 -0.277 1.294
H -2.582 -4.190 -0.206
H -3.273 -0.561 1.152
H -3.335 -0.890 -0.593
H -1.404 -0.529 -1.975
H 0.912 0.289 -2.214
H 3.311 0.585 0.545
H 3.095 0.674 -1.204
H 2.266 2.803 0.812
H 3.656 2.883 -0.275
H 0.989 2.752 -1.134
H 1.317 0.375 2.042
H -0.993 -0.450 2.280

Rotational constants (GHz): 2.275, 0.344, 0.329

### FCC(=S)c1ccc(C(F)(F)F)cc1, C9H6F4S

20
FCC(=S)c1ccc(C(F)(F)F)cc1
F 2.298 2.454 -0.566
C 2.846 1.713 0.468
C 1.774 1.087 1.327
S 1.976 1.100 2.943
C 0.643 0.425 0.651
C -0.529 0.130 1.361
C -1.578 -0.526 0.744
C -1.465 -0.907 -0.592
C -2.614 -1.634 -1.227
F -3.751 -0.933 -1.128
F -2.835 -2.812 -0.629
F -2.408 -1.879 -2.522
C -0.315 -0.621 -1.312
C 0.732 0.054 -0.694
H 3.468 0.930 0.028
H 3.462 2.370 1.073
H -0.600 0.424 2.398
H -2.483 -0.744 1.293
H -0.236 -0.916 -2.347
H 1.615 0.284 -1.268

Rotational constants (GHz): 1.376, 0.279, 0.247

### O=C(N[C@@H]1CCCc2[nH]ccc2C1)c1ncccn1, C14H16N4O

35
O=C(N[C@@H]1CCCc2[nH]ccc2C1)c1ncccn1
O -0.712 -0.980 -2.282
C -1.354 -1.097 -1.256
N -0.893 -0.798 -0.025
C 0.436 -0.246 0.187
C 0.830 -0.558 1.630
C 2.294 -0.342 2.004
C 2.735 1.119 2.085
C 2.760 1.796 0.757
N 3.853 2.494 0.311
C 3.611 3.001 -0.939
C 2.343 2.620 -1.299
C 1.798 1.858 -0.226
C 0.436 1.244 -0.169
C -2.781 -1.620 -1.254
N -3.416 -1.634 -0.078
C -4.669 -2.088 -0.085
C -5.283 -2.528 -1.247
C -4.525 -2.472 -2.408
N -3.272 -2.018 -2.425
H -1.543 -0.892 0.739
H 1.109 -0.762 -0.501
H 0.589 -1.608 1.808
H 0.194 0.030 2.303
H 2.455 -0.803 2.981
H 2.933 -0.871 1.293
H 2.071 1.653 2.772
H 3.734 1.164 2.525
H 4.710 2.596 0.820
H 4.355 3.574 -1.463
H 1.852 2.850 -2.229
H -0.201 1.765 0.555
H -0.037 1.347 -1.145
H -5.186 -2.098 0.866
H -6.298 -2.895 -1.248
H -4.929 -2.799 -3.357

Rotational constants (GHz): 1.057, 0.164, 0.149